Isomers, computed (isolated molecules, 298.15 K, machine-learned potential, ±0.7 kcal/mol)

C14H18N4OSi

isomer,relative enthalpy (kcal/mol)
C[Si](C)(C)n1ccc2c(COc3ncn[nH]3)cccc21,0.0
C[Si@](CC#Cc1ccccc1)(CCCO)c1nnn[nH]1,73.5

C8H8ClNO

isomer,relative enthalpy (kcal/mol)
Nc1ccc(CC(=O)Cl)cc1,0.0
N=C(O)Cc1ccc(Cl)cc1,3.3
C/[N+]([O-])=C/c1ccc(Cl)cc1,51.5